Calculated geometry and vibrations (isolated molecules, Å, at the energy minimum)

C[C@H]1CCC[C@H](Cl)N[C@H]1CCc1cnccc1/C=N/c1nnn[nH]1, C16H22ClN7:

Frequencies (harmonic, cm-1): 14, 31, 53, 60, 62, 67, 80, 90, 114, 135, 147, 173, 178, 187, 196, 238, 259, 266, 270, 290, 306, 328, 364, 373, 405, 419, 443, 445, 516, 544, 555, 573, 580, 591, 616, 637, 685, 705, 729, 750, 762, 770, 788, 797, 816, 847, 852, 874, 893, 913, 942, 946, 981, 994, 1011, 1012, 1021, 1024, 1032, 1064, 1081, 1082, 1090, 1093, 1104, 1107, 1131, 1132, 1156, 1182, 1187, 1216, 1218, 1234, 1234, 1248, 1255, 1264, 1281, 1297, 1306, 1332, 1337, 1342, 1356, 1360, 1369, 1377, 1384, 1396, 1404, 1407, 1414, 1422, 1442, 1443, 1456, 1473, 1486, 1493, 1497, 1500, 1507, 1516, 1528, 1529, 1572, 1594, 1637, 1674, 2997, 3012, 3025, 3030, 3042, 3043, 3045, 3061, 3067, 3075, 3081, 3089, 3094, 3109, 3115, 3124, 3152, 3178, 3193, 3197, 3548, 3601
Zero-point energy: 1003.9 kJ/mol
Entropy at 298.15 K (vibrations below 60 cm^-1 counted as 60): 656.5 J/(mol K)
Rotational constants (GHz): 0.244, 0.159, 0.098

46
C[C@H]1CCC[C@H](Cl)N[C@H]1CCc1cnccc1/C=N/c1nnn[nH]1 C16H22ClN7
C -3.4331 0.7886 -1.6504
C -2.2299 0.0592 -2.2395
C -1.8965 0.5863 -3.6387
C -1.2536 1.9724 -3.7157
C 0.1911 1.9807 -3.2124
C 0.3063 2.1279 -1.7067
Cl 2.1307 1.5324 -1.3298
N -0.6428 1.4565 -0.9713
C -1.0108 0.0804 -1.3023
C -1.2596 -0.7160 -0.0245
C -0.0054 -0.8570 0.8280
C -0.1631 -1.6782 2.0831
C -1.3502 -2.3589 2.3563
N -1.5783 -3.1292 3.4253
C -0.5876 -3.2565 4.3053
C 0.6352 -2.6210 4.1530
C 0.8663 -1.8163 3.0375
C 2.1762 -1.1648 2.9793
N 2.5248 -0.3708 2.0362
C 3.7871 0.1895 2.1287
N 4.7701 -0.0387 2.9756
N 5.7718 0.7937 2.6009
N 5.4291 1.5048 1.5732
N 4.1822 1.1325 1.2635
H -3.2091 1.8405 -1.4789
H -4.2765 0.7291 -2.3379
H -3.7516 0.3549 -0.7036
H -2.5002 -0.9948 -2.3615
H -2.8191 0.5899 -4.2233
H -1.2221 -0.1202 -4.1318
H -1.8508 2.7130 -3.1807
H -1.2440 2.2791 -4.7622
H 0.7618 2.7922 -3.6612
H 0.6803 1.0559 -3.5183
H 0.3904 3.1562 -1.3761
H -0.6141 1.6575 0.0146
H -0.1650 -0.3875 -1.8211
H -2.0548 -0.2372 0.5534
H -1.6331 -1.6972 -0.3221
H 0.3785 0.1245 1.1055
H 0.8000 -1.2858 0.2259
H -2.1814 -2.2821 1.6699
H -0.7810 -3.8860 5.1636
H 1.4092 -2.7456 4.8983
H 2.8538 -1.3813 3.8071
H 3.6689 1.5272 0.4861

C[C@H]1CCC[C@H](Cl)N[C@@H]1CCc1cnccc1/C=N/c1nnn[nH]1, C16H22ClN7:

Frequencies (harmonic, cm-1): 19, 35, 55, 58, 61, 77, 90, 106, 115, 124, 138, 175, 189, 213, 220, 242, 262, 271, 298, 321, 339, 365, 374, 377, 387, 401, 449, 480, 514, 521, 530, 562, 571, 609, 653, 672, 698, 742, 750, 760, 762, 774, 786, 820, 837, 849, 868, 904, 909, 921, 942, 950, 986, 994, 996, 1015, 1026, 1028, 1046, 1078, 1080, 1090, 1092, 1103, 1109, 1119, 1132, 1141, 1176, 1191, 1202, 1208, 1224, 1229, 1235, 1254, 1256, 1258, 1277, 1297, 1302, 1313, 1319, 1342, 1352, 1357, 1366, 1375, 1382, 1391, 1395, 1398, 1416, 1419, 1421, 1442, 1473, 1480, 1485, 1493, 1494, 1500, 1506, 1514, 1524, 1526, 1574, 1597, 1634, 1664, 2900, 3003, 3017, 3025, 3033, 3044, 3044, 3051, 3055, 3066, 3088, 3090, 3098, 3105, 3106, 3115, 3128, 3155, 3179, 3195, 3531, 3537
Zero-point energy: 1004.9 kJ/mol
Entropy at 298.15 K (vibrations below 60 cm^-1 counted as 60): 646.8 J/(mol K)
Rotational constants (GHz): 0.243, 0.174, 0.115

46
C[C@H]1CCC[C@H](Cl)N[C@@H]1CCc1cnccc1/C=N/c1nnn[nH]1 C16H22ClN7
C -2.0344 1.7577 2.6122
C -0.7461 1.8745 1.8015
C 0.2891 2.6377 2.6402
C 1.5606 3.0559 1.8969
C 2.6797 2.0122 1.8743
C 2.1273 0.6088 1.7127
Cl 3.4656 -0.5021 1.2184
N 1.0642 0.5433 0.7386
C -0.2733 0.4917 1.3387
C -1.1992 -0.1331 0.2995
C -1.0171 -1.6524 0.1969
C -1.7720 -2.2271 -0.9645
C -3.0183 -2.8090 -0.7281
N -3.8266 -3.3215 -1.6567
C -3.3997 -3.2740 -2.9194
C -2.1781 -2.7273 -3.2791
C -1.3370 -2.1895 -2.3009
C -0.0695 -1.6448 -2.7923
N 0.8487 -1.1317 -2.0557
C 1.9572 -0.6526 -2.7445
N 2.1439 -0.5041 -4.0404
N 3.3882 0.0136 -4.1734
N 3.9492 0.1806 -3.0190
N 3.0576 -0.2304 -2.1079
H -2.8460 1.2965 2.0533
H -1.8644 1.1610 3.5109
H -2.3738 2.7429 2.9298
H -0.9373 2.4685 0.9009
H 0.5371 2.0565 3.5361
H -0.2068 3.5396 3.0041
H 1.9621 3.9620 2.3518
H 1.2921 3.3113 0.8720
H 3.2650 2.0488 2.7946
H 3.3570 2.2245 1.0470
H 1.8026 0.2077 2.6768
H 1.1795 -0.2530 0.1257
H -0.2588 -0.1609 2.2306
H -0.9925 0.3368 -0.6645
H -2.2410 0.0722 0.5402
H -1.3908 -2.1113 1.1144
H 0.0380 -1.9064 0.1126
H -3.3810 -2.8624 0.2924
H -4.0595 -3.6914 -3.6680
H -1.8743 -2.7178 -4.3173
H 0.0674 -1.6948 -3.8734
H 3.2652 -0.2068 -1.1178